Bond dissociation enthalpy by substituent (computed, isolated molecules, 298.15 K, machine-learned potential, ±0.018 eV)

substituent	molecule	product	bond dissociation enthalpy (eV)
4-cyanophenyl	N#Cc1ccc(CC=O)cc1	N#Cc1ccc([CH]C=O)cc1 + [H]	3.580
trifluoromethoxy	O=CCOC(F)(F)F	O=C[CH]OC(F)(F)F + [H]	3.854
2-hydroxyethyl	O=CCCCO	O=C[CH]CCO + [H]	3.914
allyl	C=CCCC=O	C=CC[CH]C=O + [H]	3.944
nitro	O=CC[N+](=O)[O-]	O=C[CH][N+](=O)[O-] + [H]	4.073